## Computed electron affinities of radicals (gas phase, 298.15 K, ±0.02 eV)

| radical | anion | electron affinity (eV) |
| --- | --- | --- |
| [CH2]S(=O)C=NCc1ccc(OC)cc1 | [CH2-]S(=O)C=NCc1ccc(OC)cc1 | 2.222 |
| C=CC(CF)OC(=O)[CH]C=O | C=CC(CF)OC(=O)[CH-]C=O | 3.129 |
| NC1[CH]C(=O)N1 | NC1[CH-]C(=O)N1 | 1.869 |
| NC1CC(=O)[N]1 | NC1CC(=O)[N-]1 | 2.883 |
| CP(C)c1nccnc1CCCC1=C[N]N=N1 | CP(C)c1nccnc1CCCc1c[n-]nn1 | 3.421 |